Reaction thermochemistry (calculated, gas phase, 298.15 K, ±0.6 to 1.2 kcal/mol)

| reaction | type | heat of reaction (kcal/mol) | Gibbs energy of reaction (kcal/mol) |
| --- | --- | --- | --- |
| C#Cc1nc(CN)cs1 + nitric acid, O[N+](=O)[O-] → C#Cc1nc(CN)c([N+](=O)[O-])s1 + water, O | nitration of the aromatic ring with nitric acid | -23.1 | -21.7 |
| C#Cc1nc(CN)cs1 + chlorine, ClCl → C#Cc1nc(C(N)Cl)cs1 + hydrogen chloride, Cl | chlorination of a saturated carbon | -33.5 | -32.6 |
| C#Cc1nc(CN)cs1 + chlorine, ClCl → C#Cc1nc(CN)c(Cl)s1 + hydrogen chloride, Cl | chlorination of the aromatic ring | -23.7 | -23.3 |
| C#Cc1nc(CN)cs1 + hydrogen, [H][H] → C=Cc1nc(CN)cs1 | hydrogenation of the C#C bond to C=C | -44.9 | -36.1 |
| CS(=O)(=O)c1nc(C#N)c[nH]1 + chlorine, ClCl → CS(=O)(=O)c1nc(C#N)c(Cl)[nH]1 + hydrogen chloride, Cl | chlorination of the aromatic ring | -24.0 | -23.6 |
| CS(=O)(=O)c1nc(C#N)c[nH]1 + methane, C → hydrogen cyanide, C#N + Cc1c[nH]c(S(C)(=O)=O)n1 | exchange of groups with methane | 3.2 | 2.5 |
| CS(=O)(=O)c1nc(C#N)c[nH]1 + water, O → CS(=O)(=O)c1nc(C(N)=O)c[nH]1 | addition of water to the C≡N bond | -25.4 | -13.9 |
| CS(=O)(=O)c1nc(C#N)c[nH]1 + chlorine, ClCl → N#Cc1c[nH]c(S(=O)(=O)CCl)n1 + hydrogen chloride, Cl | chlorination of a saturated carbon | -23.8 | -23.0 |
| CC(C#N)CCC(=O)O → CCC(C)C#N + carbon dioxide, O=C=O | loss of carbon dioxide | -6.1 | -16.8 |
| CC(C#N)CCC(=O)O + methane, C → CCCC(C)C#N + formic acid, O=CO | exchange of groups with methane | 10.4 | 8.2 |
| CC(C#N)CCC(=O)O + methanol, CO → COC(=O)CCC(C)C#N + water, O | esterification with methanol | -5.1 | -3.8 |
| CC(C#N)CCC(=O)O + water, O → CC(CCC(=O)O)C(N)=O | addition of water to the C≡N bond | -18.1 | -6.1 |
| C#CCNC(=O)c1cccc(CN)c1 + nitric acid, O[N+](=O)[O-] → C#CCNC(=O)c1ccc([N+](=O)[O-])c(CN)c1 + water, O | nitration of the aromatic ring with nitric acid | -27.6 | -25.5 |
| C#CCNC(=O)c1cccc(CN)c1 + water, O → aminomethylacetylene, C#CCN + NCc1cccc(C(=O)O)c1 | hydrolysis of the C(=O)-N bond | 4.2 | 3.1 |
| C#CCNC(=O)c1cccc(CN)c1 + chlorine, ClCl → C#CCNC(=O)c1cc(CN)ccc1Cl + hydrogen chloride, Cl | chlorination of the aromatic ring | -27.0 | -26.1 |
| C#CCNC(=O)c1cccc(CN)c1 + chlorine, ClCl → C#CC(Cl)NC(=O)c1cccc(CN)c1 + hydrogen chloride, Cl | chlorination of a saturated carbon | -27.3 | -26.2 |
| NNc1ccc2c(C(O)C34CCCSC3CC4)cccc2c1 → NNc1ccc2c(C(=O)C34CCCSC3CC4)cccc2c1 + hydrogen, [H][H] | loss of hydrogen from the alcohol | 17.1 | 7.8 |
| NNc1ccc2c(C(O)C34CCCSC3CC4)cccc2c1 + chlorine, ClCl → NNc1ccc2c(C(O)C34CCCSC3(Cl)CC4)cccc2c1 + hydrogen chloride, Cl | chlorination of a saturated carbon | -24.2 | -23.7 |
| NNc1ccc2c(C(O)C34CCCSC3CC4)cccc2c1 + chlorine, ClCl → NNc1ccc2c(C(O)C34CCCSC3CC4)cc(Cl)cc2c1 + hydrogen chloride, Cl | chlorination of the aromatic ring | -25.7 | -25.1 |
| NNc1ccc2c(C(O)C34CCCSC3CC4)cccc2c1 + hydrogen peroxide, OO → NNc1ccc2c(C(O)C34CCCS(=O)C3CC4)cccc2c1 + water, O | oxidation of the sulfur atom with hydrogen peroxide | -54.3 | -51.8 |
| COC(=O)CC(=O)C=CCC#N + hydrogen chloride, Cl → COC(=O)CC(=O)CC(Cl)CC#N | addition of hydrogen chloride to the C=C bond | -15.8 | -4.2 |
| COC(=O)CC(=O)C=CCC#N + hydroxylamine, NO → COC(=O)CC(C=CCC#N)=NO + water, O | oxime formation | -12.5 | -10.9 |
| COC(=O)CC(=O)C=CCC#N + chlorine, ClCl → COC(=O)CC(=O)C=CC(Cl)C#N + hydrogen chloride, Cl | chlorination of a saturated carbon | -21.2 | -21.0 |
| COC(=O)CC(=O)C=CCC#N + 1,3-butadiene, C=CC=C → COC(=O)CC(=O)C1CC=CCC1CC#N | Diels-Alder reaction with 1,3-butadiene | -40.0 | -24.8 |